Computed effects of one substituent (gas phase, 298.15 K, ±2 kJ/mol):

Bond dissociation enthalpy:

substituent: molecule; product; bond dissociation enthalpy (kJ/mol)
acetoxy: CC(=O)Oc1cccc(C(=O)NCS(C)(=O)=O)c1; CC(=O)Oc1cccc(C(=O)[N]CS(C)(=O)=O)c1 + [H]; 457
vinyl: C=Cc1cccc(C(=O)NCS(C)(=O)=O)c1; C=Cc1cccc(C(=O)[N]CS(C)(=O)=O)c1 + [H]; 456
fluoro: CS(=O)(=O)CNC(=O)c1cccc(F)c1; CS(=O)(=O)C[N]C(=O)c1cccc(F)c1 + [H]; 456
trifluoromethyl: CS(=O)(=O)CNC(=O)c1cccc(C(F)(F)F)c1; CS(=O)(=O)C[N]C(=O)c1cccc(C(F)(F)F)c1 + [H]; 456
carboxy: CS(=O)(=O)CNC(=O)c1cccc(C(=O)O)c1; CS(=O)(=O)C[N]C(=O)c1cccc(C(=O)O)c1 + [H]; 454
mercapto: CS(=O)(=O)CNC(=O)c1cccc(S)c1; CS(=O)(=O)C[N]C(=O)c1cccc(S)c1 + [H]; 456
acetamido: CC(=O)Nc1cccc(C(=O)NCS(C)(=O)=O)c1; CC(=O)Nc1cccc(C(=O)[N]CS(C)(=O)=O)c1 + [H]; 457
nitro: CS(=O)(=O)CNC(=O)c1cccc([N+](=O)[O-])c1; CS(=O)(=O)C[N]C(=O)c1cccc([N+](=O)[O-])c1 + [H]; 453
acetyl: CC(=O)c1cccc(C(=O)NCS(C)(=O)=O)c1; CC(=O)c1cccc(C(=O)[N]CS(C)(=O)=O)c1 + [H]; 455
methylthio: CSc1cccc(C(=O)NCS(C)(=O)=O)c1; CSc1cccc(C(=O)[N]CS(C)(=O)=O)c1 + [H]; 456
isopropyl: CC(C)c1cccc(C(=O)NCS(C)(=O)=O)c1; CC(C)c1cccc(C(=O)[N]CS(C)(=O)=O)c1 + [H]; 455
tert-butyl: CC(C)(C)c1cccc(C(=O)NCS(C)(=O)=O)c1; CC(C)(C)c1cccc(C(=O)[N]CS(C)(=O)=O)c1 + [H]; 455

substituent: molecule; product; bond dissociation enthalpy (kJ/mol)
acetyl: CC(=O)c1cccc(CCC#N)c1; CC(=O)c1[c]c(CCC#N)ccc1 + [H]; 469
allyl: C=CCc1cccc(CCC#N)c1; C=CCc1[c]c(CCC#N)ccc1 + [H]; 471
carboxy: N#CCCc1cccc(C(=O)O)c1; N#CCCc1[c]c(C(=O)O)ccc1 + [H]; 476
phenyl: N#CCCc1cccc(-c2ccccc2)c1; N#CCCc1[c]c(-c2ccccc2)ccc1 + [H]; 472
ethynyl: C#Cc1cccc(CCC#N)c1; C#Cc1[c]c(CCC#N)ccc1 + [H]; 476
vinyl: C=Cc1cccc(CCC#N)c1; C=Cc1[c]c(CCC#N)ccc1 + [H]; 471
formyl: N#CCCc1cccc(C=O)c1; N#CCCc1[c]c(C=O)ccc1 + [H]; 476
chloro: N#CCCc1cccc(Cl)c1; N#CCCc1[c]c(Cl)ccc1 + [H]; 478
H: N#CCCc1ccccc1; N#CCCc1[c]cccc1 + [H]; 471
nitro: N#CCCc1cccc([N+](=O)[O-])c1; N#CCCc1[c]c([N+](=O)[O-])ccc1 + [H]; 482
acetoxy: CC(=O)Oc1cccc(CCC#N)c1; CC(=O)Oc1[c]c(CCC#N)ccc1 + [H]; 473

Proton affinity:

substituent: molecule; product; proton affinity (kJ/mol)
trimethylsilyl: COCOC[Si](C)(C)C; C[OH+]COC[Si](C)(C)C; 822
silyl: COCOC[SiH3]; C[OH+]COC[SiH3]; 804
cyano: COCOCC#N; C[OH+]COCC#N; 793
4-chlorophenyl: COCOCc1ccc(Cl)cc1; C[OH+]COCc1ccc(Cl)cc1; 836
2-oxopropyl: COCOCCC(C)=O; C[OH+]COCCC(C)=O; 896
4-cyanophenyl: COCOCc1ccc(C#N)cc1; C[OH+]COCc1ccc(C#N)cc1; 814
2-furyl: COCOCc1ccco1; C[OH+]COCc1ccco1; 855
methoxy: COCOCOC; COCOC[OH+]C; 845
isopropenyl: C=C(C)COCOC; C=C(C)COC[OH+]C; 831
propynyl: CC#CCOCOC; CC#CCOC[OH+]C; 844
isopropyl: COCOCC(C)C; C[OH+]COCC(C)C; 815
methylsulfonyl: COCOCS(C)(=O)=O; C[OH+]COCS(C)(=O)=O; 854